One bond to hydrogen stretched or pressed: calculated positions (Å) and forces (eV/Å, ±0.009); atoms in the order of the SMILES, hydrogens last

| molecule | bond | relaxed length (Å) | length (Å) | force on H, away from its neighbour (eV/Å) | energy above the relaxed shape (eV) |
| --- | --- | --- | --- | --- | --- |
| N#CC[C@@H](C(=O)O)C(F)F | C3–H11 | 1.088 | 1.197 | -2.676 | 0.161 |

## N#CC[C@@H](C(=O)O)C(F)F

atom x y z Fx Fy Fz
N1 -1.823 -2.494 1.405 -0.023 -0.011 0.021
C2 -0.899 -1.994 0.925 0.085 -0.015 -0.099
C3 0.237 -1.346 0.274 0.760 -1.434 -1.740
C4 -0.168 0.003 -0.317 -0.008 -0.088 -0.074
C5 -0.422 1.023 0.774 0.010 0.007 0.012
O6 -0.202 0.855 1.939 0.000 -0.006 0.012
O7 -0.921 2.162 0.260 0.006 -0.016 -0.017
C8 0.894 0.530 -1.264 0.030 -0.020 -0.019
F9 2.076 0.652 -0.608 0.000 0.000 0.005
F10 1.083 -0.360 -2.269 0.001 0.028 -0.014
H11 0.636 -2.063 -0.597 -0.891 1.594 1.956
H12 1.033 -1.206 1.003 0.034 -0.062 -0.061
H13 -1.084 -0.092 -0.903 0.009 0.000 0.008
H14 -1.047 2.771 0.998 -0.003 0.011 0.010
H15 0.641 1.493 -1.698 -0.009 0.012 0.000